Calculated enthalpies of isomers (gas phase, 298.15 K)

C10H17N5O2S2 (±3 kJ/mol)

isomer                                             relative enthalpy (kJ/mol)
CC(=O)N[C@@H](N[C@@H]1CCSCS1)c1nc(O)n(C)n1         0
NN[C@@]12CCc3c[nH]nc3[C@H]1CS[C@@H](S(N)(=O)=O)C2  114
O=S(=O)(Nc1ccns1)[C@@H]1CNC[C@H]2NCNC[C@@H]12      116

C7H15N3O3 (±1 kJ/mol)

isomer                         relative enthalpy (kJ/mol)
N[C@@H]1CCNC[C@]1(O)NCC(=O)O   0
N[C@@H]1CCNC[C@@]1(O)NCC(=O)O  5

C7H14O2SSi (±0.9 kJ/mol)

isomer                             relative enthalpy (kJ/mol)
C[Si](C)(C)[C@@H]1COC(=O)[C@H]1S   0
C[Si](C)(C)[C@@H]1COC(=O)[C@@H]1S  4

C10H20N4O2 (±1.1 kJ/mol)

isomer                                          relative enthalpy (kJ/mol)
NC[C@@]12CCCC[C@]1(NN)[C@@H]([N+](=O)[O-])CC2   0
NC[C@@]12CCCC[C@]1(NN)[C@H]([N+](=O)[O-])CC2    2
NC[C@@]12CCCC[C@@]1(NN)[C@H]([N+](=O)[O-])CC2   10
NC[C@@]12CCCC[C@@]1(NN)[C@@H]([N+](=O)[O-])CC2  15

C11H8Cl2F3N5O2S (±1.4 kJ/mol)

isomer                                         relative enthalpy (kJ/mol)
COc1sc(NC(=C\Cl)/C=C(\CC(F)(F)F)c2nnno2)nc1Cl  0
COc1sc(NC(=C\Cl)/C=C(/CC(F)(F)F)c2nnno2)nc1Cl  2
COc1sc(NC(/C=C(/CC(F)(F)F)c2nnno2)=C/Cl)nc1Cl  8
COc1sc(NC(=C/Cl)/C=C(\CC(F)(F)F)c2nnno2)nc1Cl  11

C10H13NOS (±2 kJ/mol)

isomer                   relative enthalpy (kJ/mol)
C=C(CO/C=C\CN)c1cccs1    0
CSC[C@@H](Cc1ccccc1)N=O  46